Reaction enthalpies from bond strengths (calculated, gas phase, 298.15 K, bond dissociation enthalpies in kcal/mol, machine-learned potential, ±0.6 kcal/mol):

CN(C)c1cccc(S(=O)(=O)NCBr)c1 + CCl → C + CN(CCl)c1cccc(S(=O)(=O)NCBr)c1: ΔH -8.9 kcal/mol
  broken: H-C in CN(C)c1cccc(S(=O)(=O)NCBr)c1 90.5, C-Cl in CCl 83.6
  formed: H-C in C 104.7, C-Cl in CN(CCl)c1cccc(S(=O)(=O)NCBr)c1 78.3